Reaction thermochemistry (computed, isolated molecules, 298.15 K, ±2 kJ/mol):

reaction: type | heat of reaction (kJ/mol) | Gibbs energy of reaction (kJ/mol)
- ClC1CCCNC(Cl)C1 + Cl (hydrogen chloride) = ClC1CCCCCN1 + ClCl (chlorine): reverse of the chlorination of a saturated carbon | 129 | 127
- ClC1CCCCNC1Cl + Cl (hydrogen chloride) = ClC1CCCCCN1 + ClCl (chlorine): reverse of the chlorination of a saturated carbon | 120 | 117
- OC1CCCCCN1 + Cl (hydrogen chloride) = ClC1CCCCCN1 + O (water): reverse of the exchange of chlorine for hydroxyl | -22 | -24
- C1=CNCCCC1 + Cl (hydrogen chloride) = ClC1CCCCCN1: reverse of the loss of hydrogen chloride | -64 | -17
- ClC1CCCC(Cl)OC1 + Cl (hydrogen chloride) = ClC1CCCCCO1 + ClCl (chlorine): reverse of the chlorination of a saturated carbon | 139 | 136
- OC1CCCCCO1 + Cl (hydrogen chloride) = ClC1CCCCCO1 + O (water): reverse of the exchange of chlorine for hydroxyl | -3 | -6
- ClC1CCCOC(Cl)C1 + Cl (hydrogen chloride) = ClC1CCCCCO1 + ClCl (chlorine): reverse of the chlorination of a saturated carbon | 137 | 135
- C1=COCCCC1 + Cl (hydrogen chloride) = ClC1CCCCCO1: reverse of the loss of hydrogen chloride | -60 | -15
- ClC1(Cl)CCCCSC1 + Cl (hydrogen chloride) = ClC1CCCCSC1 + ClCl (chlorine): reverse of the chlorination of a saturated carbon | 119 | 115
- ClC1CCCSCC1Cl + Cl (hydrogen chloride) = ClC1CCCCSC1 + ClCl (chlorine): reverse of the chlorination of a saturated carbon | 121 | 118
- C1=CSCCCC1 + Cl (hydrogen chloride) = ClC1CCCCSC1: reverse of the loss of hydrogen chloride | -60 | -14
- C1=CCSCCC1 + Cl (hydrogen chloride) = ClC1CCCCSC1: reverse of the loss of hydrogen chloride | -68 | -22
- ClC1CCC(Cl)NC1 + Cl (hydrogen chloride) = ClC1CCCNC1 + ClCl (chlorine): reverse of the chlorination of a saturated carbon | 150 | 148
- OC1CCCNC1 + Cl (hydrogen chloride) = ClC1CCCNC1 + O (water): reverse of the exchange of chlorine for hydroxyl | -18 | -22
- ClC1CNCC(Cl)C1 + Cl (hydrogen chloride) = ClC1CCCNC1 + ClCl (chlorine): reverse of the chlorination of a saturated carbon | 131 | 129
- C1=CNCCC1 + Cl (hydrogen chloride) = ClC1CCCNC1: reverse of the loss of hydrogen chloride | -50 | -3